**Bonds broken and formed, computed (isolated molecules, 298.15 K, bond dissociation enthalpies in kJ/mol, from a machine-learned potential, ±1.9 kJ/mol)**

Nc1cccc(C(=O)CO)c1 + BrBr (bromine) → O=C(Br)CO + Nc1cccc(Br)c1: ΔH -19.3 kJ/mol
  broken: C-C in Nc1cccc(C(=O)CO)c1 424.0, Br-Br in BrBr (bromine) 192.5
  formed: C-Br in O=C(Br)CO 291.8, C-Br in Nc1cccc(Br)c1 344.0

C=NC[SiH3] + N (ammonia) → NC[SiH3] + C=N: ΔH 37.1 kJ/mol
  broken: C-N in C=NC[SiH3] 290.1, N-H in N (ammonia) 448.6
  formed: C-N in NC[SiH3] 334.1, N-H in C=N 367.5

CCC(=O)C=CCl + N (ammonia) → NC=CCl + CCC=O (propanal): ΔH 39.1 kJ/mol
  broken: C-C in CCC(=O)C=CCl 403.9, N-H in N (ammonia) 448.6
  formed: C-N in NC=CCl 439.7, C-H in CCC=O (propanal) 373.7